Electron affinities of radicals (computed, gas phase, 298.15 K, machine-learned potential, ±0.5 kcal/mol)

| radical | anion | electron affinity (kcal/mol) |
| --- | --- | --- |
| CCCOC(=O)[CH]C(C)C | CCCOC(=O)[CH-]C(C)C | 38.1 |